Computed proton affinities (gas phase, 298.15 K, from a machine-learned potential, ±0.5 kcal/mol)

CC(=O)c1ncccc1C=O

ion formed: atom | proton affinity (kcal/mol)
CC(=O)c1[nH+]cccc1C=O: N | 214.3
CC(=[OH+])c1ncccc1C=O: O | 211.3

CC(=O)OCOC(=O)CN[N+](=O)[O-]

CC(=[OH+])OCOC(=O)CN[N+](=O)[O-]: O | 201.1
CC(=O)OCOC(=[OH+])CN[N+](=O)[O-]: O | 199.9
CC(=O)OCOC(=O)C[NH2+][N+](=O)[O-]: N | 191.3